**Computed conformers (isolated molecules, atoms numbered as in the SMILES, hydrogens last, from a machine-learned potential, ±0.4 kJ/mol)**

O=[N+]([O-])c1ccc(/C=C/C=C/CCO)cc1:

conformer: shape, relative energy (kJ/mol)
1: O1-N2-C4-C5 -179°; C6-C7-C8-C9 -172°; C8-C9-C10-C11 -179°; C10-C11-C12-C13 -106°; C11-C12-C13-O14 65°, 0.00
2: O1-N2-C4-C5 179°; C6-C7-C8-C9 -4°; C8-C9-C10-C11 180°; C10-C11-C12-C13 -121°; C11-C12-C13-O14 -63°, 3.36
3: O1-N2-C4-C5 -180°; C6-C7-C8-C9 3°; C8-C9-C10-C11 -180°; C10-C11-C12-C13 116°; C11-C12-C13-O14 176°, 4.82
4: O1-N2-C4-C5 0°; C6-C7-C8-C9 174°; C8-C9-C10-C11 -180°; C10-C11-C12-C13 110°; C11-C12-C13-O14 61°, 5.66
5: O1-N2-C4-C5 -179°; C6-C7-C8-C9 -176°; C8-C9-C10-C11 -180°; C10-C11-C12-C13 -115°; C11-C12-C13-O14 180°, 5.75

O=[N+]([O-])c1ccc(/C=C/C=C\CCO)cc1:

1: O1-N2-C4-C5 180°; C6-C7-C8-C9 -166°; C8-C9-C10-C11 -180°; C10-C11-C12-C13 -92°; C11-C12-C13-O14 65°, 0.00
2: O1-N2-C4-C5 -1°; C6-C7-C8-C9 13°; C8-C9-C10-C11 -178°; C10-C11-C12-C13 -91°; C11-C12-C13-O14 71°, 5.78
3: O1-N2-C4-C5 -180°; C6-C7-C8-C9 6°; C8-C9-C10-C11 -180°; C10-C11-C12-C13 120°; C11-C12-C13-O14 62°, 7.11
4: O1-N2-C4-C5 180°; C6-C7-C8-C9 169°; C8-C9-C10-C11 178°; C10-C11-C12-C13 -97°; C11-C12-C13-O14 -177°, 7.14
5: O1-N2-C4-C5 180°; C6-C7-C8-C9 -180°; C8-C9-C10-C11 180°; C10-C11-C12-C13 -89°; C11-C12-C13-O14 -60°, 7.61

O=[N+]([O-])c1ccc(/C=C\C=C/CCO)cc1:

1: O1-N2-C4-C5 2°; C6-C7-C8-C9 142°; C8-C9-C10-C11 173°; C10-C11-C12-C13 99°; C11-C12-C13-O14 -64°, 0.00
2: O1-N2-C4-C5 180°; C6-C7-C8-C9 142°; C8-C9-C10-C11 172°; C10-C11-C12-C13 122°; C11-C12-C13-O14 62°, 6.24
3: O1-N2-C4-C5 0°; C6-C7-C8-C9 -143°; C8-C9-C10-C11 -173°; C10-C11-C12-C13 -98°; C11-C12-C13-O14 -173°, 7.50
4: O1-N2-C4-C5 2°; C6-C7-C8-C9 -38°; C8-C9-C10-C11 171°; C10-C11-C12-C13 -137°; C11-C12-C13-O14 -61°, 7.61
5: O1-N2-C4-C5 180°; C6-C7-C8-C9 39°; C8-C9-C10-C11 -172°; C10-C11-C12-C13 -126°; C11-C12-C13-O14 -61°, 7.89